Conformers (calculated, isolated molecules, atoms numbered as in the SMILES, hydrogens last, ±0.4 kJ/mol):

COC(=O)[C@H]1CO[C@@H](/N=C(\C(=O)O)c2nnns2)C1

| conformer | shape | energy above the lowest (kJ/mol) |
| --- | --- | --- |
| 1 | C1-O2-C3-O4 -1°; O2-C3-C5-C6 -178°; O7-C8-N9-C10 -25°; N9-C10-C11-O12 -76°; C10-C11-O13-H27 175° | 0.0 |
| 2 | C1-O2-C3-O4 0°; O2-C3-C5-C6 62°; O7-C8-N9-C10 -147°; N9-C10-C11-O12 -58°; C10-C11-O13-H27 179° | 4.3 |
| 3 | C1-O2-C3-O4 0°; O2-C3-C5-C6 -158°; O7-C8-N9-C10 -142°; N9-C10-C11-O12 -54°; C10-C11-O13-H27 179° | 4.3 |
| 4 | C1-O2-C3-O4 0°; O2-C3-C5-C6 85°; O7-C8-N9-C10 -9°; N9-C10-C11-O12 -87°; C10-C11-O13-H27 173° | 4.9 |
| 5 | C1-O2-C3-O4 0°; O2-C3-C5-C6 -159°; O7-C8-N9-C10 -140°; N9-C10-C11-O12 98°; C10-C11-O13-H27 -179° | 8.4 |

C=CC/C=C\c1cccc(C)c1

| conformer | shape | energy above the lowest (kJ/mol) |
| --- | --- | --- |
| 1 | C1-C2-C3-C4 9°; C2-C3-C4-C5 -105°; C4-C5-C6-C7 -142° | 0.0 |
| 2 | C1-C2-C3-C4 10°; C2-C3-C4-C5 -105°; C4-C5-C6-C7 39° | 0.4 |
| 3 | C1-C2-C3-C4 129°; C2-C3-C4-C5 -109°; C4-C5-C6-C7 -140° | 2.8 |
| 4 | C1-C2-C3-C4 -119°; C2-C3-C4-C5 -110°; C4-C5-C6-C7 -139° | 3.3 |
| 5 | C1-C2-C3-C4 -129°; C2-C3-C4-C5 109°; C4-C5-C6-C7 -42° | 3.5 |

CS(=O)(=O)[C@H]1C=C(c2ccc(F)cc2)C1

| conformer | shape | energy above the lowest (kJ/mol) |
| --- | --- | --- |
| 1 | C1-S2-C5-C6 -44°; C6-C7-C8-C9 1° | 0.0 |
| 2 | C1-S2-C5-C6 -174°; C6-C7-C8-C9 0° | 0.7 |

O=C[C@H]1CCN(Br)C1

| conformer | shape | energy above the lowest (kJ/mol) |
| --- | --- | --- |
| 1 | O1-C2-C3-C4 3° | 0.0 |
| 2 | O1-C2-C3-C4 -116° | 0.5 |
| 3 | O1-C2-C3-C4 131° | 1.9 |
| 4 | O1-C2-C3-C4 125° | 2.0 |

C=C[C@H](OC/C=C\OC(C)=O)OC(F)(F)F

| conformer | shape | energy above the lowest (kJ/mol) |
| --- | --- | --- |
| 1 | C1-C2-C3-O4 -10°; C2-C3-O4-C5 166°; C3-O4-C5-C6 -72°; O4-C5-C6-C7 129°; C6-C7-O8-C9 -169° | 0.0 |
| 2 | C1-C2-C3-O4 -11°; C2-C3-O4-C5 165°; C3-O4-C5-C6 -73°; O4-C5-C6-C7 127°; C6-C7-O8-C9 -168° | 0.1 |
| 3 | C1-C2-C3-O4 -128°; C2-C3-O4-C5 173°; C3-O4-C5-C6 -174°; O4-C5-C6-C7 -127°; C6-C7-O8-C9 174° | 4.6 |
| 4 | C1-C2-C3-O4 -7°; C2-C3-O4-C5 171°; C3-O4-C5-C6 -172°; O4-C5-C6-C7 -125°; C6-C7-O8-C9 -180° | 5.2 |
| 5 | C1-C2-C3-O4 -10°; C2-C3-O4-C5 169°; C3-O4-C5-C6 -176°; O4-C5-C6-C7 124°; C6-C7-O8-C9 -177° | 5.5 |

CCC[C@H](C)Oc1cc(CC)c2c(C(=O)OCN)cccc2c1

| conformer | shape | energy above the lowest (kJ/mol) |
| --- | --- | --- |
| 1 | C1-C2-C3-C4 -177°; C2-C3-C4-C5 -178°; C3-C4-O6-C7 -104°; C4-O6-C7-C8 -173°; C8-C9-C10-C11 77° | 0.0 |
| 2 | C1-C2-C3-C4 179°; C2-C3-C4-C5 -176°; C3-C4-O6-C7 -164°; C4-O6-C7-C8 10°; C8-C9-C10-C11 -98° | 6.4 |
| 3 | C1-C2-C3-C4 63°; C2-C3-C4-C5 -92°; C3-C4-O6-C7 -171°; C4-O6-C7-C8 23°; C8-C9-C10-C11 110° | 12.4 |
| 4 | C1-C2-C3-C4 62°; C2-C3-C4-C5 -96°; C3-C4-O6-C7 -73°; C4-O6-C7-C8 -4°; C8-C9-C10-C11 15° | 14.9 |
| 5 | C1-C2-C3-C4 176°; C2-C3-C4-C5 59°; C3-C4-O6-C7 -76°; C4-O6-C7-C8 175°; C8-C9-C10-C11 -95° | 17.5 |